# Calculated geometry and vibrations (isolated molecules, Å, at the energy minimum)

## CS(=O)(=O)[C@@H]1CCN(Cc2ccccc2)C(=O)C1, C13H17NO3S

35
CS(=O)(=O)[C@@H]1CCN(Cc2ccccc2)C(=O)C1 C13H17NO3S
C -2.2041 -4.0035 -0.9919
S -0.4546 -3.7641 -1.0216
O 0.1321 -4.6316 -0.0401
O -0.0251 -3.8341 -2.3888
C -0.2265 -2.0770 -0.4752
C 1.2570 -1.7503 -0.5472
C 1.4487 -0.2892 -0.1993
N 0.7990 0.0791 1.0518
C 1.1643 1.3865 1.5891
C 0.6361 2.5170 0.7427
C -0.7354 2.7815 0.7133
C -1.2351 3.7970 -0.0918
C -0.3722 4.5610 -0.8740
C 0.9928 4.3061 -0.8459
C 1.4923 3.2857 -0.0404
C -0.3096 -0.5332 1.5513
O -0.9510 -0.0765 2.4855
C -0.7180 -1.8653 0.9462
H -2.6775 -3.2734 -1.6427
H -2.3621 -5.0079 -1.3781
H -2.5691 -3.9324 0.0281
H -0.7796 -1.4621 -1.1900
H 1.6480 -1.9413 -1.5451
H 1.7947 -2.3846 0.1591
H 1.0711 0.3441 -1.0088
H 2.5129 -0.0726 -0.0931
H 0.7622 1.4388 2.5971
H 2.2532 1.4337 1.6370
H -1.3993 2.1888 1.3295
H -2.2968 3.9993 -0.1047
H -0.7632 5.3517 -1.4985
H 1.6682 4.8967 -1.4486
H 2.5569 3.0879 -0.0193
H -1.8020 -1.9065 1.0268
H -0.3085 -2.6491 1.5874

Vibrational wavenumbers, cm⁻¹: 20, 26, 39, 61, 79, 114, 135, 165, 190, 209, 236, 240, 277, 296, 319, 354, 397, 411, 424, 475, 483, 507, 526, 543, 590, 628, 642, 653, 714, 728, 770, 781, 796, 832, 867, 896, 916, 937, 949, 966, 970, 986, 994, 1011, 1018, 1034, 1050, 1079, 1102, 1128, 1142, 1173, 1178, 1190, 1199, 1204, 1231, 1239, 1279, 1291, 1302, 1322, 1336, 1353, 1359, 1365, 1375, 1381, 1393, 1395, 1460, 1465, 1471, 1480, 1488, 1495, 1503, 1532, 1537, 1633, 1653, 1716, 3011, 3049, 3055, 3057, 3061, 3063, 3073, 3122, 3125, 3138, 3166, 3167, 3178, 3179, 3188, 3197, 3208
Zero-point energy: 7.857 eV
Entropy at 298.15 K (vibrations below 60 cm^-1 counted as 60): 549.9 J/(mol K)
Rotational constants (GHz): 0.828, 0.183, 0.177

## CS(=O)(=O)[C@@H]1CCN(Cl)C(=O)C1, C6H10ClNO3S

22
CS(=O)(=O)[C@@H]1CCN(Cl)C(=O)C1 C6H10ClNO3S
C 3.0136 0.1307 -0.0578
S 1.7263 -0.6494 0.8648
O 1.6694 -2.0299 0.4780
O 1.8957 -0.2943 2.2440
C 0.2241 0.1416 0.2986
C -0.9361 -0.4289 1.1011
C -2.2096 0.2986 0.7197
N -2.3968 0.2871 -0.7299
Cl -3.8982 0.9153 -1.2181
C -1.3840 0.3787 -1.6618
O -1.5666 0.7270 -2.8047
C -0.0191 -0.0892 -1.1838
H 2.9039 -0.0998 -1.1130
H 2.9906 1.2010 0.1279
H 3.9377 -0.2960 0.3254
H 0.3511 1.2033 0.5250
H -0.7640 -0.3091 2.1693
H -1.0296 -1.4940 0.8862
H -3.0727 -0.1933 1.1621
H -2.1888 1.3317 1.0778
H 0.0523 -1.1581 -1.3961
H 0.7007 0.4269 -1.8145

Vibrational wavenumbers, cm⁻¹: 47, 56, 96, 132, 165, 199, 205, 227, 260, 276, 302, 352, 380, 462, 485, 506, 542, 602, 630, 667, 773, 792, 879, 921, 932, 970, 977, 1014, 1024, 1095, 1140, 1178, 1180, 1191, 1230, 1262, 1300, 1318, 1330, 1354, 1366, 1378, 1395, 1433, 1460, 1466, 1478, 1501, 1531, 1762, 3027, 3052, 3061, 3064, 3067, 3112, 3126, 3130, 3167, 3180
Zero-point energy: 4.600 eV
Entropy at 298.15 K (vibrations below 60 cm^-1 counted as 60): 460.5 J/(mol K)
Rotational constants (GHz): 1.777, 0.376, 0.336